# Bond dissociation enthalpy by substituent (computed, isolated molecules, 298.15 K, ±0.6 kcal/mol)

substituent	molecule	product	bond dissociation enthalpy (kcal/mol)
tert-butyl	COC(CC(C)(C)C)(OC)c1ccc(C#N)cc1	[CH3] + COC([O])(CC(C)(C)C)c1ccc(C#N)cc1	82.6
methylthio	COC(CSC)(OC)c1ccc(C#N)cc1	[CH3] + COC([O])(CSC)c1ccc(C#N)cc1	83.3
vinyl	C=CCC(OC)(OC)c1ccc(C#N)cc1	C=CCC([O])(OC)c1ccc(C#N)cc1 + [CH3]	84.3
H	COC(C)(OC)c1ccc(C#N)cc1	[CH3] + COC(C)([O])c1ccc(C#N)cc1	84.5
ethynyl	C#CCC(OC)(OC)c1ccc(C#N)cc1	C#CCC([O])(OC)c1ccc(C#N)cc1 + [CH3]	85.5
trifluoromethyl	COC(CC(F)(F)F)(OC)c1ccc(C#N)cc1	[CH3] + COC([O])(CC(F)(F)F)c1ccc(C#N)cc1	86.2

substituent	molecule	product	bond dissociation enthalpy (kcal/mol)
carbamoyl	NC(=O)c1cccc(C(=O)NCCl)c1	NC(=O)c1[c]ccc(C(=O)NCCl)c1 + [H]	111.1
dimethylamino	CN(C)c1cccc(C(=O)NCCl)c1	CN(C)c1[c]ccc(C(=O)NCCl)c1 + [H]	111.5
tert-butyl	CC(C)(C)c1cccc(C(=O)NCCl)c1	CC(C)(C)c1[c]ccc(C(=O)NCCl)c1 + [H]	111.6
acetyl	CC(=O)c1cccc(C(=O)NCCl)c1	CC(=O)c1[c]ccc(C(=O)NCCl)c1 + [H]	112.2
vinyl	C=Cc1cccc(C(=O)NCCl)c1	C=Cc1[c]ccc(C(=O)NCCl)c1 + [H]	112.5
cyclopropyl	O=C(NCCl)c1cccc(C2CC2)c1	O=C(NCCl)c1cc[c]c(C2CC2)c1 + [H]	112.6
isopropyl	CC(C)c1cccc(C(=O)NCCl)c1	CC(C)c1[c]ccc(C(=O)NCCl)c1 + [H]	112.7
phenyl	O=C(NCCl)c1cccc(-c2ccccc2)c1	O=C(NCCl)c1cc[c]c(-c2ccccc2)c1 + [H]	112.8
methyl	Cc1cccc(C(=O)NCCl)c1	Cc1[c]ccc(C(=O)NCCl)c1 + [H]	112.8
H	O=C(NCCl)c1ccccc1	O=C(NCCl)c1cc[c]cc1 + [H]	113.0
methylthio	CSc1cccc(C(=O)NCCl)c1	CSc1[c]ccc(C(=O)NCCl)c1 + [H]	113.1
mercapto	O=C(NCCl)c1cccc(S)c1	O=C(NCCl)c1cc[c]c(S)c1 + [H]	113.4
amino	Nc1cccc(C(=O)NCCl)c1	Nc1[c]ccc(C(=O)NCCl)c1 + [H]	113.5
methoxycarbonyl	COC(=O)c1cccc(C(=O)NCCl)c1	COC(=O)c1[c]ccc(C(=O)NCCl)c1 + [H]	114.1
carboxy	O=C(O)c1cccc(C(=O)NCCl)c1	O=C(O)c1[c]ccc(C(=O)NCCl)c1 + [H]	114.2
bromo	O=C(NCCl)c1cccc(Br)c1	O=C(NCCl)c1cc[c]c(Br)c1 + [H]	114.3
chloro	O=C(NCCl)c1cccc(Cl)c1	O=C(NCCl)c1cc[c]c(Cl)c1 + [H]	114.8
cyano	N#Cc1cccc(C(=O)NCCl)c1	N#Cc1[c]ccc(C(=O)NCCl)c1 + [H]	114.9
fluoro	O=C(NCCl)c1cccc(F)c1	O=C(NCCl)c1cc[c]c(F)c1 + [H]	115.6
nitro	O=C(NCCl)c1cccc([N+](=O)[O-])c1	O=C(NCCl)c1cc[c]c([N+](=O)[O-])c1 + [H]	115.9